Computed bond dissociation enthalpies (gas phase, 298.15 K, ±3 kJ/mol):

O=S(=O)(NCc1ccccc1)c1cccc(O)c1:

{"bond": "N-S", "radicals_formed": "O=[S](=O)c1cccc(O)c1 + [NH]Cc1ccccc1", "bond_dissociation_enthalpy_kj_per_mol": 319.7}
{"bond": "C-N", "radicals_formed": "[NH]S(=O)(=O)c1cccc(O)c1 + [CH2]c1ccccc1", "bond_dissociation_enthalpy_kj_per_mol": 340.1}
{"bond": "C-C", "radicals_formed": "[CH2]NS(=O)(=O)c1cccc(O)c1 + [c]1ccccc1", "bond_dissociation_enthalpy_kj_per_mol": 417.4}
{"bond": "C-S", "radicals_formed": "O=[S](=O)NCc1ccccc1 + Oc1c[c]ccc1", "bond_dissociation_enthalpy_kj_per_mol": 361.4}
{"bond": "C-O", "radicals_formed": "O=S(=O)(NCc1ccccc1)c1c[c]ccc1 + [OH]", "bond_dissociation_enthalpy_kj_per_mol": 471.0}
{"bond": "N-H", "radicals_formed": "O=S(=O)([N]Cc1ccccc1)c1cccc(O)c1 + [H]", "bond_dissociation_enthalpy_kj_per_mol": 429.7}
{"bond": "C-H", "radicals_formed": "O=S(=O)(N[CH]c1ccccc1)c1cccc(O)c1 + [H]", "bond_dissociation_enthalpy_kj_per_mol": 369.5}
{"bond": "C-H", "radicals_formed": "O=S(=O)(NCc1[c]cccc1)c1cccc(O)c1 + [H]", "bond_dissociation_enthalpy_kj_per_mol": 474.1}
{"bond": "C-H", "radicals_formed": "O=S(=O)(NCc1c[c]ccc1)c1cccc(O)c1 + [H]", "bond_dissociation_enthalpy_kj_per_mol": 471.1}
{"bond": "C-H", "radicals_formed": "O=S(=O)(NCc1cc[c]cc1)c1cccc(O)c1 + [H]", "bond_dissociation_enthalpy_kj_per_mol": 473.1}
{"bond": "C-H", "radicals_formed": "O=S(=O)(NCc1ccccc1)c1[c]ccc(O)c1 + [H]", "bond_dissociation_enthalpy_kj_per_mol": 483.1}
{"bond": "C-H", "radicals_formed": "O=S(=O)(NCc1ccccc1)c1c[c]cc(O)c1 + [H]", "bond_dissociation_enthalpy_kj_per_mol": 473.0}
{"bond": "C-H", "radicals_formed": "O=S(=O)(NCc1ccccc1)c1cc[c]c(O)c1 + [H]", "bond_dissociation_enthalpy_kj_per_mol": 481.3}
{"bond": "O-H", "radicals_formed": "[O]c1cccc(S(=O)(=O)NCc2ccccc2)c1 + [H]", "bond_dissociation_enthalpy_kj_per_mol": 373.9}
{"bond": "C-H", "radicals_formed": "O=S(=O)(NCc1ccccc1)c1[c]c(O)ccc1 + [H]", "bond_dissociation_enthalpy_kj_per_mol": 479.6}

O=S(=O)(NCc1ccccc1)c1ccccc1:

{"bond": "N-S", "radicals_formed": "O=[S](=O)c1ccccc1 + [NH]Cc1ccccc1", "bond_dissociation_enthalpy_kj_per_mol": 316.5}
{"bond": "C-N", "radicals_formed": "[NH]S(=O)(=O)c1ccccc1 + [CH2]c1ccccc1", "bond_dissociation_enthalpy_kj_per_mol": 327.0}
{"bond": "C-C", "radicals_formed": "[CH2]NS(=O)(=O)c1ccccc1 + [c]1ccccc1", "bond_dissociation_enthalpy_kj_per_mol": 414.1}
{"bond": "C-S", "radicals_formed": "O=[S](=O)NCc1ccccc1 + [c]1ccccc1", "bond_dissociation_enthalpy_kj_per_mol": 358.1}
{"bond": "N-H", "radicals_formed": "O=S(=O)([N]Cc1ccccc1)c1ccccc1 + [H]", "bond_dissociation_enthalpy_kj_per_mol": 429.5}
{"bond": "C-H", "radicals_formed": "O=S(=O)(N[CH]c1ccccc1)c1ccccc1 + [H]", "bond_dissociation_enthalpy_kj_per_mol": 353.8}
{"bond": "C-H", "radicals_formed": "O=S(=O)(NCc1[c]cccc1)c1ccccc1 + [H]", "bond_dissociation_enthalpy_kj_per_mol": 472.5}
{"bond": "C-H", "radicals_formed": "O=S(=O)(NCc1c[c]ccc1)c1ccccc1 + [H]", "bond_dissociation_enthalpy_kj_per_mol": 471.9}
{"bond": "C-H", "radicals_formed": "O=S(=O)(NCc1cc[c]cc1)c1ccccc1 + [H]", "bond_dissociation_enthalpy_kj_per_mol": 472.3}
{"bond": "C-H", "radicals_formed": "O=S(=O)(NCc1ccccc1)c1[c]cccc1 + [H]", "bond_dissociation_enthalpy_kj_per_mol": 478.2}
{"bond": "C-H", "radicals_formed": "O=S(=O)(NCc1ccccc1)c1c[c]ccc1 + [H]", "bond_dissociation_enthalpy_kj_per_mol": 473.1}
{"bond": "C-H", "radicals_formed": "O=S(=O)(NCc1ccccc1)c1cc[c]cc1 + [H]", "bond_dissociation_enthalpy_kj_per_mol": 472.5}